**Proton affinities (calculated, isolated molecules, 298.15 K, machine-learned potential, ±0.5 kcal/mol)**

CC(=O)Nc1ccnc(S)c1:

{"ion_formed": "CC(=O)Nc1cc[nH+]c(S)c1", "atom": "N", "proton_affinity_kcal_per_mol": 227.9}
{"ion_formed": "CC(=[OH+])Nc1ccnc(S)c1", "atom": "O", "proton_affinity_kcal_per_mol": 204.7}
{"ion_formed": "CC(=O)Nc1ccnc([SH2+])c1", "atom": "S", "proton_affinity_kcal_per_mol": 192.2}

CC(=O)Nc1ccnc([N+](=O)[O-])c1:

{"ion_formed": "CC(=O)Nc1cc[nH+]c([N+](=O)[O-])c1", "atom": "N", "proton_affinity_kcal_per_mol": 217.8}
{"ion_formed": "CC(=[OH+])Nc1ccnc([N+](=O)[O-])c1", "atom": "O", "proton_affinity_kcal_per_mol": 196.9}

CC(=O)Nc1ccncc1:

{"ion_formed": "CC(=O)Nc1cc[nH+]cc1", "atom": "N", "proton_affinity_kcal_per_mol": 230.4}
{"ion_formed": "CC(=[OH+])Nc1ccncc1", "atom": "O", "proton_affinity_kcal_per_mol": 204.8}

CC(=O)Oc1cc(-c2ccccc2)ccn1:

{"ion_formed": "CC(=O)Oc1cc(-c2ccccc2)cc[nH+]1", "atom": "N", "proton_affinity_kcal_per_mol": 229.7}
{"ion_formed": "CC(=O)[OH+]c1cc(-c2ccccc2)ccn1", "atom": "O", "proton_affinity_kcal_per_mol": 186.4}

CC(=O)Oc1cc(Br)ccn1:

{"ion_formed": "CC(=O)Oc1cc(Br)cc[nH+]1", "atom": "N", "proton_affinity_kcal_per_mol": 222.3}

CC(=O)Oc1cc(C#N)ccn1:

{"ion_formed": "CC(=O)Oc1cc(C#N)cc[nH+]1", "atom": "N", "proton_affinity_kcal_per_mol": 214.4}
{"ion_formed": "CC(=O)Oc1cc(C#[NH+])ccn1", "atom": "N", "proton_affinity_kcal_per_mol": 187.2}

CC(=O)Oc1cc(C(C)(C)C)ccn1:

{"ion_formed": "CC(=O)Oc1cc(C(C)(C)C)cc[nH+]1", "atom": "N", "proton_affinity_kcal_per_mol": 230.4}

CC(=O)Oc1cc(C=O)ccn1:

{"ion_formed": "CC(=O)Oc1cc(C=O)cc[nH+]1", "atom": "N", "proton_affinity_kcal_per_mol": 219.5}
{"ion_formed": "CC(=O)Oc1cc(C=[OH+])ccn1", "atom": "O", "proton_affinity_kcal_per_mol": 189.7}